Bond strengths, calculated (isolated molecules, 298.15 K, from a machine-learned potential, ±0.5 kcal/mol):

**C#Cc1cc(C=C)no1**

bond: radicals formed, bond dissociation enthalpy (kcal/mol)
C-C: [C]#C + C=Cc1c[c]on1, 144.1
C-C: C#Cc1c[c]no1 + [CH]=C, 121.9
C-H: [C]#Cc1cc(C=C)no1 + [H], 131.4
C-H: C#Cc1[c]c(C=C)no1 + [H], 121.5
C-H: C#Cc1cc([C]=C)no1 + [H], 108.4
C-H: [CH]=Cc1cc(C#C)on1 + [H], 111.7

**CC(C)c1cccc(C=CCCN)c1**

C-C: [CH3] + C[CH]c1cccc(C=CCCN)c1, 77.4
C-C: C[CH]C + NCCC=Cc1c[c]ccc1, 100.6
C-C: CC(C)c1c[c]ccc1 + [CH]=CCCN, 116.6
C-C: [CH]=Cc1cccc(C(C)C)c1 + [CH2]CN, 101.8
C-C: [CH2]C=Cc1cccc(C(C)C)c1 + [CH2]N, 63.8
C-N: [CH2]CC=Cc1cccc(C(C)C)c1 + [NH2], 86.5
C-H: [CH2]C(C)c1cccc(C=CCCN)c1 + [H], 101.6
C-H: C[C](C)c1cccc(C=CCCN)c1 + [H], 87.0
C-H: CC(C)c1[c]ccc(C=CCCN)c1 + [H], 112.3
C-H: CC(C)c1c[c]cc(C=CCCN)c1 + [H], 112.5
C-H: CC(C)c1cc[c]c(C=CCCN)c1 + [H], 113.2
C-H: CC(C)c1cccc([C]=CCCN)c1 + [H], 104.0
C-H: CC(C)c1cccc(C=[C]CCN)c1 + [H], 107.8
C-H: CC(C)c1cccc(C=C[CH]CN)c1 + [H], 82.4
C-H: CC(C)c1cccc(C=CC[CH]N)c1 + [H], 91.6
N-H: CC(C)c1cccc(C=CCC[NH])c1 + [H], 100.5
C-H: CC(C)c1[c]c(C=CCCN)ccc1 + [H], 111.4

**c1nc(C2CC2)cnc1C1CC1**

C-C: [c]1cnc(C2CC2)cn1 + [CH]1CC1, 111.6
C-H: [c]1nc(C2CC2)cnc1C1CC1 + [H], 106.7
C-H: c1nc(C2CC2)cnc1[C]1CC1 + [H], 100.4
C-H: [CH]1CC1c1cnc(C2CC2)cn1 + [H], 108.9

**COC(=O)c1ccc2nnoc2n1**

C-O: [CH3] + [O]C(=O)c1ccc2nnoc2n1, 89.1
C-O: C[O] + O=[C]c1ccc2nnoc2n1, 101.5
C-C: CO[C]=O + [c]1ccc2nnoc2n1, 100.8
C-H: [CH2]OC(=O)c1ccc2nnoc2n1 + [H], 99.5
C-H: COC(=O)c1[c]cc2nnoc2n1 + [H], 116.5
C-H: COC(=O)c1c[c]c2nnoc2n1 + [H], 115.0

**CN(CN)COC(=O)c1n[nH]nc1P(C)CCNC(F)F**

C-N: [CH3] + CP(CCNC(F)F)c1n[nH]nc1C(=O)OC[N]CN, 84.3
C-N: C[N]COC(=O)c1n[nH]nc1P(C)CCNC(F)F + [CH2]N, 79.3
C-N: [CH2]N(C)COC(=O)c1n[nH]nc1P(C)CCNC(F)F + [NH2], 82.4
C-N: C[N]CN + [CH2]OC(=O)c1n[nH]nc1P(C)CCNC(F)F, 84.6
C-O: [CH2]N(C)CN + CP(CCNC(F)F)c1n[nH]nc1C([O])=O, 87.0
C-O: CN(CN)C[O] + CP(CCNC(F)F)c1n[nH]nc1[C]=O, 100.6
C-C: CN(CN)CO[C]=O + CP(CCNC(F)F)c1[c]n[nH]n1, 111.0
C-P: CN(CN)COC(=O)c1[c]n[nH]n1 + C[P]CCNC(F)F, 95.4
C-P: CN(CN)COC(=O)c1n[nH]nc1[P]CCNC(F)F + [CH3], 73.7
C-P: C[P]c1n[nH]nc1C(=O)OCN(C)CN + [CH2]CNC(F)F, 70.6
C-C: [CH2]P(C)c1n[nH]nc1C(=O)OCN(C)CN + [CH2]NC(F)F, 80.0
C-N: [CH2]CP(C)c1n[nH]nc1C(=O)OCN(C)CN + [NH]C(F)F, 87.5
C-N: CN(CN)COC(=O)c1n[nH]nc1P(C)CC[NH] + F[CH]F, 96.1
C-F: CN(CN)COC(=O)c1n[nH]nc1P(C)CCN[CH]F + [F], 120.3
C-H: [CH2]N(CN)COC(=O)c1n[nH]nc1P(C)CCNC(F)F + [H], 93.0
C-H: CN([CH]N)COC(=O)c1n[nH]nc1P(C)CCNC(F)F + [H], 92.9
N-H: CN(C[NH])COC(=O)c1n[nH]nc1P(C)CCNC(F)F + [H], 101.3
C-H: CN([CH]OC(=O)c1n[nH]nc1P(C)CCNC(F)F)CN + [H], 97.6
N-H: CN(CN)COC(=O)C1=N[N]N=C1P(C)CCNC(F)F + [H], 100.5
C-H: [CH2]P(CCNC(F)F)c1n[nH]nc1C(=O)OCN(C)CN + [H], 99.0
C-H: CN(CN)COC(=O)c1n[nH]nc1P(C)[CH]CNC(F)F + [H], 97.3
C-H: CN(CN)COC(=O)c1n[nH]nc1P(C)C[CH]NC(F)F + [H], 91.2
N-H: CN(CN)COC(=O)c1n[nH]nc1P(C)CC[N]C(F)F + [H], 102.5
C-H: CN(CN)COC(=O)c1n[nH]nc1P(C)CCN[C](F)F + [H], 102.0

**CC(=O)CC1C=C1C(C)=O**

C-C: [CH3] + CC(=O)C1=CC1C[C]=O, 84.8
C-C: C[C]=O + [CH2]C1C=C1C(C)=O, 79.8
C-C: [CH2]C(C)=O + CC(=O)C1=C[CH]1, 76.7
C-C: CC(=O)CC1[C]=C1 + C[C]=O, 92.9
C-C: CC(=O)CC1C=C1[C]=O + [CH3], 79.7
C-H: [CH2]C(=O)CC1C=C1C(C)=O + [H], 96.5
C-H: CC(=O)[CH]C1C=C1C(C)=O + [H], 88.8
C-H: CC(=O)C[C]1C=C1C(C)=O + [H], 87.5
C-H: CC(=O)CC1[C]=C1C(C)=O + [H], 107.5
C-H: [CH2]C(=O)C1=CC1CC(C)=O + [H], 94.7

**CC(=O)c1cnccc1O**

C-C: [CH3] + O=[C]c1cnccc1O, 88.4
C-C: C[C]=O + Oc1[c]cncc1, 105.7
C-O: CC(=O)c1[c]ccnc1 + [OH], 119.5
C-H: [CH2]C(=O)c1cnccc1O + [H], 97.0
C-H: CC(=O)c1[c]nccc1O + [H], 105.5
C-H: CC(=O)c1cn[c]cc1O + [H], 108.0
C-H: CC(=O)c1cnc[c]c1O + [H], 115.6
O-H: CC(=O)c1cnccc1[O] + [H], 103.4

**C=CC1CC1N(C)C**

C-C: [CH]=C + CN(C)C1[CH]C1, 111.4
C-N: C=CC1[CH]C1 + C[N]C, 89.9
C-N: C=CC1CC1[N]C + [CH3], 76.1
C-H: [CH]=CC1CC1N(C)C + [H], 112.1
C-H: C=[C]C1CC1N(C)C + [H], 107.2
C-H: C=C[C]1CC1N(C)C + [H], 96.9
C-H: C=CC1[CH]C1N(C)C + [H], 109.1
C-H: C=CC1C[C]1N(C)C + [H], 98.2
C-H: [CH2]N(C)C1CC1C=C + [H], 94.0